**Bonds broken and formed (computed, gas phase, 298.15 K, bond dissociation enthalpies in kJ/mol, ±2 kJ/mol)**

C=Cc1nc(C#N)cc(SC)n1 + ClCl (chlorine) -> C=Cc1nc(C#N)c(Cl)c(SC)n1 + Cl (hydrogen chloride): ΔH -110.1 kJ/mol
  broken: C-H in C=Cc1nc(C#N)cc(SC)n1 487.0, Cl-Cl in ClCl (chlorine) 242.0
  formed: C-Cl in C=Cc1nc(C#N)c(Cl)c(SC)n1 408.0, H-Cl in Cl (hydrogen chloride) 431.1

NCC1CCN(F)C1 + Br (hydrogen bromide) -> NBr + CC1CCN(F)C1: ΔH 82.7 kJ/mol
  broken: N-C in NCC1CCN(F)C1 359.6, Br-H in Br (hydrogen bromide) 364.7
  formed: N-Br in NBr 217.8, C-H in CC1CCN(F)C1 423.8